## Torsional energies of NC(=O)[C@@H]1CN1 (calculated, isolated molecules, the rest relaxed at each angle, atoms numbered as in the SMILES, hydrogens last, from a machine-learned potential, ±0.1 kcal/mol)

N1-C2-C4-C5 angle (degrees),relative energy (kcal/mol)
-165,4.8
-150,4.9
-135,5.3
-120,6.0
-105,6.8
-90,7.4
-75,7.6
-60,7.6
-45,7.3
-30,6.8
-15,6.2
0,5.1
15,3.3
30,1.5
45,0.4
60,0.0
75,0.3
90,1.2
105,2.4
120,3.8
135,4.9
150,5.3
165,5.2
180,4.9